# Computed conformers (isolated molecules, atoms numbered as in the SMILES, hydrogens last, machine-learned potential, ±0.004 eV)

## C=CCCBC(F)(F)F

{"conformer": "1", "shape": "C1-C2-C3-C4 115°; C2-C3-C4-B5 -67°; C3-C4-B5-C6 166°; C4-B5-C6-F7 11°", "energy_above_the_lowest_ev": 0.000}
{"conformer": "2", "shape": "C1-C2-C3-C4 119°; C2-C3-C4-B5 66°; C3-C4-B5-C6 -171°; C4-B5-C6-F7 -5°", "energy_above_the_lowest_ev": 0.009}
{"conformer": "3", "shape": "C1-C2-C3-C4 119°; C2-C3-C4-B5 175°; C3-C4-B5-C6 165°; C4-B5-C6-F7 -177°", "energy_above_the_lowest_ev": 0.036}
{"conformer": "4", "shape": "C1-C2-C3-C4 119°; C2-C3-C4-B5 176°; C3-C4-B5-C6 -11°; C4-B5-C6-F7 178°", "energy_above_the_lowest_ev": 0.038}

## O=C(O)C1=C[C@@H]1c1ccc(C(F)(F)F)cc1

{"conformer": "1", "shape": "O1-C2-O3-H17 0°; O1-C2-C4-C5 177°; C5-C6-C7-C8 143°; C9-C10-C11-F12 112°", "energy_above_the_lowest_ev": 0.000}
{"conformer": "2", "shape": "O1-C2-O3-H17 0°; O1-C2-C4-C5 -6°; C5-C6-C7-C8 59°; C9-C10-C11-F12 -153°", "energy_above_the_lowest_ev": 0.091}
{"conformer": "3", "shape": "O1-C2-O3-H17 179°; O1-C2-C4-C5 -25°; C5-C6-C7-C8 150°; C9-C10-C11-F12 110°", "energy_above_the_lowest_ev": 0.126}
{"conformer": "4", "shape": "O1-C2-O3-H17 179°; O1-C2-C4-C5 -25°; C5-C6-C7-C8 147°; C9-C10-C11-F12 56°", "energy_above_the_lowest_ev": 0.127}
{"conformer": "5", "shape": "O1-C2-O3-H17 179°; O1-C2-C4-C5 162°; C5-C6-C7-C8 145°; C9-C10-C11-F12 -7°", "energy_above_the_lowest_ev": 0.168}

## COC(=O)/C=C/c1cccc(C(F)(F)F)c1

{"conformer": "1", "shape": "C1-O2-C3-O4 0°; O2-C3-C5-C6 180°; C5-C6-C7-C8 180°; C10-C11-C12-F13 163°", "energy_above_the_lowest_ev": 0.000}
{"conformer": "2", "shape": "C1-O2-C3-O4 0°; O2-C3-C5-C6 -180°; C5-C6-C7-C8 -7°; C10-C11-C12-F13 -153°", "energy_above_the_lowest_ev": 0.007}
{"conformer": "3", "shape": "C1-O2-C3-O4 0°; O2-C3-C5-C6 0°; C5-C6-C7-C8 6°; C10-C11-C12-F13 155°", "energy_above_the_lowest_ev": 0.033}
{"conformer": "4", "shape": "C1-O2-C3-O4 0°; O2-C3-C5-C6 -1°; C5-C6-C7-C8 3°; C10-C11-C12-F13 63°", "energy_above_the_lowest_ev": 0.034}
{"conformer": "5", "shape": "C1-O2-C3-O4 0°; O2-C3-C5-C6 1°; C5-C6-C7-C8 -178°; C10-C11-C12-F13 -129°", "energy_above_the_lowest_ev": 0.040}

## COC(=O)/C=C\c1cccc(C(F)(F)F)c1

{"conformer": "1", "shape": "C1-O2-C3-O4 0°; O2-C3-C5-C6 -177°; C5-C6-C7-C8 -33°; C10-C11-C12-F13 98°", "energy_above_the_lowest_ev": 0.000}
{"conformer": "2", "shape": "C1-O2-C3-O4 0°; O2-C3-C5-C6 176°; C5-C6-C7-C8 32°; C10-C11-C12-F13 98°", "energy_above_the_lowest_ev": 0.001}
{"conformer": "3", "shape": "C1-O2-C3-O4 0°; O2-C3-C5-C6 -179°; C5-C6-C7-C8 -34°; C10-C11-C12-F13 121°", "energy_above_the_lowest_ev": 0.002}
{"conformer": "4", "shape": "C1-O2-C3-O4 1°; O2-C3-C5-C6 -180°; C5-C6-C7-C8 147°; C10-C11-C12-F13 157°", "energy_above_the_lowest_ev": 0.006}
{"conformer": "5", "shape": "C1-O2-C3-O4 4°; O2-C3-C5-C6 36°; C5-C6-C7-C8 -143°; C10-C11-C12-F13 -22°", "energy_above_the_lowest_ev": 0.026}

## CP(C)c1nncc2cc(Nc3ncncn3)c(C(N)=O)cc12

{"conformer": "1", "shape": "C1-P2-C4-N5 -102°; C9-C10-N11-C12 -11°; C10-N11-C12-N13 -2°; C10-C18-C19-N20 -153°; C18-C19-N20-H35 16°; hydrogen bond N11-H···O21 1.83 Å", "energy_above_the_lowest_ev": 0.000}
{"conformer": "2", "shape": "C1-P2-C4-N5 -53°; C9-C10-N11-C12 -10°; C10-N11-C12-N13 -2°; C10-C18-C19-N20 -155°; C18-C19-N20-H35 178°; hydrogen bond N11-H···O21 1.82 Å", "energy_above_the_lowest_ev": 0.014}
{"conformer": "3", "shape": "C1-P2-C4-N5 -94°; C9-C10-N11-C12 11°; C10-N11-C12-N13 -179°; C10-C18-C19-N20 156°; C18-C19-N20-H35 -15°; hydrogen bond N11-H···O21 1.82 Å", "energy_above_the_lowest_ev": 0.026}

## O=C(N[C@@H]1CN[C@@H]2NCCC[C@@H]2C1)n1cccn1

{"conformer": "1", "shape": "O1-C2-N3-C4 -9°; C2-N3-C4-C5 -89°; O1-C2-N14-C15 -2°", "energy_above_the_lowest_ev": 0.000}
{"conformer": "2", "shape": "O1-C2-N3-C4 -4°; C2-N3-C4-C5 55°; O1-C2-N14-C15 -1°; hydrogen bond N6-H···O1 2.27 Å", "energy_above_the_lowest_ev": 0.122}
{"conformer": "3", "shape": "O1-C2-N3-C4 10°; C2-N3-C4-C5 84°; O1-C2-N14-C15 1°; hydrogen bond N3-H···N18 2.09 Å; hydrogen bond N8-H···O1 2.20 Å", "energy_above_the_lowest_ev": 0.139}
{"conformer": "4", "shape": "O1-C2-N3-C4 0°; C2-N3-C4-C5 -76°; O1-C2-N14-C15 0°", "energy_above_the_lowest_ev": 0.143}
{"conformer": "5", "shape": "O1-C2-N3-C4 -2°; C2-N3-C4-C5 63°; O1-C2-N14-C15 0°", "energy_above_the_lowest_ev": 0.166}